Calculated positions (Å), relaxed positions (Å), forces (kJ/mol/Å, ±0.9) and work on the way back, half of force times distance (kJ/mol), distorted molecules. Atoms in the order of the SMILES, hydrogens last

# COc1ccc(/C=N/C(=O)CO)cc1

atom,x (Å),y (Å),z (Å),x0 (Å),y0 (Å),z0 (Å),Fx (kJ/mol/Å),Fy (kJ/mol/Å),Fz (kJ/mol/Å),work (kJ/mol)
C1,2.294,-3.452,-2.812,2.294,-3.452,-2.812,3.3,-5.3,-6.8,0.0
O2,1.261,-2.499,-2.993,1.261,-2.499,-2.993,14.2,-8.9,15.6,0.0
C3,0.904,-1.765,-1.916,0.904,-1.765,-1.916,63.8,-103.8,-113.9,0.0
C4,1.483,-1.887,-0.655,1.483,-1.887,-0.655,8.0,-3.2,13.2,0.0
C5,1.036,-1.064,0.374,1.036,-1.064,0.374,92.1,-43.2,129.7,0.0
C6,0.025,-0.132,0.168,0.025,-0.132,0.168,350.3,-164.8,501.0,0.0
C7,-0.406,0.705,1.274,-0.406,0.705,1.274,-48.7,35.5,-44.7,0.0
N8,-1.324,1.593,1.156,-1.324,1.593,1.156,13.6,-18.4,-0.8,0.0
C9,-1.649,2.280,2.339,-1.649,2.280,2.339,-1.8,8.0,2.1,0.0
O10,-1.646,1.792,3.448,-1.646,1.792,3.448,-0.6,-3.6,1.1,0.0
C11,-2.078,3.706,2.115,-2.078,3.706,2.115,1.1,-0.7,-1.0,0.0
O12,-2.347,4.353,3.326,-2.347,4.353,3.326,0.8,-1.5,-0.4,0.0
C13,-0.317,-0.242,-1.060,-0.552,-0.025,-1.108,-1071.0,1043.6,-64.9,240.6
C14,-0.118,-0.830,-2.136,-0.118,-0.830,-2.136,328.1,-515.0,-513.8,0.0
H15,2.439,-3.921,-3.780,2.439,-3.921,-3.780,0.6,-0.4,1.9,0.0
H16,3.220,-2.970,-2.497,3.220,-2.970,-2.497,-0.7,-0.4,-0.5,0.0
H17,2.006,-4.207,-2.080,2.006,-4.207,-2.080,0.5,0.1,-0.3,0.0
H18,2.267,-2.601,-0.465,2.267,-2.601,-0.465,-0.8,0.8,-0.7,0.0
H19,1.484,-1.153,1.356,1.484,-1.153,1.356,15.2,-14.2,4.4,0.0
H20,0.096,0.553,2.232,0.096,0.553,2.232,3.7,-7.4,-7.9,0.0
H21,-2.960,3.685,1.468,-2.960,3.685,1.468,0.3,0.0,0.3,0.0
H22,-1.287,4.222,1.565,-1.287,4.222,1.565,-0.7,0.1,0.3,0.0
H23,-2.261,3.676,4.009,-2.261,3.676,4.009,-0.4,0.9,-0.1,0.0
H24,-1.335,0.702,-1.266,-1.335,0.702,-1.266,252.4,-232.6,56.4,0.0
H25,-0.547,-0.762,-3.125,-0.547,-0.762,-3.125,-23.3,34.4,29.9,0.0

Sum of the work: 240.6 kJ/mol. Energy above the relaxed shape: 279.9 kJ/mol

# C#CCc1ccnc(C(=O)O)n1

atom,x (Å),y (Å),z (Å),x0 (Å),y0 (Å),z0 (Å),Fx (kJ/mol/Å),Fy (kJ/mol/Å),Fz (kJ/mol/Å),work (kJ/mol)
C1,-4.044,0.324,0.475,-4.016,0.286,0.471,476.5,-222.4,-290.0,11.5
C2,-3.058,-0.146,-0.136,-3.038,-0.140,-0.089,-268.6,167.3,219.9,3.0
C3,-1.814,-0.622,-0.756,-1.849,-0.653,-0.759,-193.6,-226.8,78.5,6.8
C4,-0.556,-0.179,-0.166,-0.542,-0.165,-0.189,220.1,-125.4,-226.5,3.3
C5,-0.447,0.661,0.871,-0.450,0.708,0.889,-113.3,221.6,276.2,7.9
C6,0.803,1.073,1.287,0.823,1.071,1.300,122.8,-54.3,-34.6,1.1
N7,1.925,0.604,0.683,1.917,0.607,0.695,-33.7,40.0,81.3,0.7
C8,1.773,-0.262,-0.309,1.713,-0.226,-0.328,-366.6,17.1,-55.8,11.8
C9,2.980,-0.765,-1.013,2.970,-0.747,-1.001,24.9,407.7,513.3,6.6
O10,2.943,-1.477,-1.884,2.960,-1.505,-1.924,9.8,-449.7,-553.7,17.5
O11,4.086,-0.250,-0.468,4.094,-0.268,-0.455,110.8,-56.3,-73.8,0.5
N12,0.552,-0.659,-0.828,0.547,-0.636,-0.803,73.7,70.9,150.6,2.5
H13,-4.885,0.669,0.929,-4.890,0.652,0.950,-170.0,69.1,90.2,0.8
H14,-1.847,-1.759,-0.720,-1.838,-1.743,-0.723,17.0,118.1,-3.5,1.0
H15,-1.873,-0.400,-1.782,-1.869,-0.388,-1.817,28.7,37.6,-135.4,2.7
H16,-1.350,1.071,1.407,-1.333,1.083,1.381,99.8,-61.1,-76.5,1.5
H17,0.960,1.751,2.128,0.975,1.746,2.131,-12.9,-16.8,-36.7,-0.1
H18,3.816,0.306,0.252,3.824,0.318,0.271,-25.5,63.9,76.6,1.0

Sum of the work: 79.9 kJ/mol. Energy above the relaxed shape: 78.8 kJ/mol

# N#Cc1ccc(/N=C\C=C\B(O)O)cc1

atom,x (Å),y (Å),z (Å),x0 (Å),y0 (Å),z0 (Å),Fx (kJ/mol/Å),Fy (kJ/mol/Å),Fz (kJ/mol/Å),work (kJ/mol)
N1,3.283,-0.359,-4.607,3.309,-0.363,-4.591,28.6,15.5,-45.8,0.0
C2,2.707,-0.618,-3.642,2.706,-0.636,-3.640,-38.3,-22.0,58.9,0.3
C3,1.974,-0.964,-2.455,1.960,-0.974,-2.464,-122.6,-101.3,-127.5,1.9
C4,2.427,-0.619,-1.227,2.436,-0.607,-1.205,92.0,86.9,211.8,3.3
C5,1.733,-0.930,-0.041,1.711,-0.930,-0.069,-117.9,-85.0,-220.0,4.4
C6,0.522,-1.621,-0.159,0.506,-1.625,-0.181,-28.5,-23.1,-9.5,0.4
N7,-0.206,-2.043,0.990,-0.206,-2.023,0.965,45.9,23.8,-41.3,0.8
C8,-0.851,-1.171,1.665,-0.855,-1.158,1.647,-34.2,-57.9,57.0,-0.8
C9,-1.036,0.233,1.353,-1.021,0.264,1.353,48.1,138.5,-77.7,2.5
C10,-1.715,1.063,2.170,-1.727,1.073,2.161,-21.6,-56.6,-17.0,-0.1
B11,-1.961,2.541,1.877,-1.928,2.591,1.851,125.6,240.1,-221.3,11.0
O12,-2.628,3.428,2.679,-2.646,3.430,2.653,98.6,39.5,-198.9,1.7
O13,-1.365,3.107,0.690,-1.357,3.098,0.728,-94.5,-119.9,184.8,3.7
C14,0.036,-2.006,-1.433,0.041,-2.012,-1.440,-19.9,-46.6,34.8,0.0
C15,0.762,-1.713,-2.565,0.758,-1.678,-2.577,24.1,61.8,-65.3,1.4
H16,3.348,-0.046,-1.132,3.368,-0.066,-1.122,-14.5,-17.1,-10.5,0.0
H17,2.066,-0.692,0.914,2.073,-0.653,0.911,74.7,51.9,130.7,1.1
H18,-1.351,-1.548,2.585,-1.358,-1.524,2.539,25.3,33.3,-60.2,1.7
H19,-0.581,0.701,0.435,-0.569,0.661,0.451,-45.4,-83.0,93.0,2.1
H20,-2.175,0.655,3.050,-2.161,0.627,3.054,-6.4,-38.1,44.3,0.6
H21,-3.012,3.024,3.408,-3.022,3.004,3.423,-101.4,-91.1,196.3,2.9
H22,-1.547,4.046,0.614,-1.536,4.035,0.622,-7.2,-2.2,10.4,0.0
H23,-0.899,-2.589,-1.507,-0.880,-2.571,-1.515,61.5,45.1,11.5,0.9
H24,0.381,-1.978,-3.564,0.396,-1.963,-3.554,27.8,7.3,61.4,0.6

Sum of the work: 40.2 kJ/mol. Energy above the relaxed shape: 41.1 kJ/mol